**Computed isomers (gas phase, 298.15 K, from a machine-learned potential, ±2 kJ/mol)**

C3F3N3O2S

isomer,ΔH relative to the lowest isomer listed (kJ/mol)
O=[N+]([O-])c1nnsc1C(F)(F)F,330
O=[N+]([O-])c1snnc1C(F)(F)F,337
O=C(OC(F)(F)F)c1nnsn1,0
O=[N+]([O-])c1nnc(C(F)(F)F)s1,315

C5H8BNO3

isomer,ΔH relative to the lowest isomer listed (kJ/mol)
C=CCC(=O)/N=C/B(O)O,106
N#CCCO/C=C/B(O)O,97
OB(O)/N=C/C=C/[C@@H]1CO1,156
CC(=O)C[C@@H](C#N)B(O)O,0
C#CCC(=O)NCB(O)O,114
N#CC/C=C/[C@@H](O)B(O)O,95
CC(=O)[C@@H](C#N)CB(O)O,15
N#C[C@@H](C[C@@H]1CO1)B(O)O,130